**Conformers (calculated, gas phase, atoms numbered as in the SMILES, hydrogens last, from a machine-learned potential, ±0.4 kJ/mol)**

CC(=O)C[C@@H](O)/C=C/C(=O)[C@@H]1CO1:

conformer,shape,ΔE (kJ/mol)
1,C1-C2-C4-C5 176°; C2-C4-C5-O6 62°; C4-C5-O6-H20 -65°; C4-C5-C7-C8 -121°; C7-C8-C9-O10 176°; hydrogen bond O6-H···O3 2.09 Å,0.0
2,C1-C2-C4-C5 170°; C2-C4-C5-O6 62°; C4-C5-O6-H20 -61°; C4-C5-C7-C8 103°; C7-C8-C9-O10 171°; hydrogen bond O6-H···O3 2.05 Å,1.5
3,C1-C2-C4-C5 -161°; C2-C4-C5-O6 -61°; C4-C5-O6-H20 55°; C4-C5-C7-C8 110°; C7-C8-C9-O10 173°; hydrogen bond O6-H···O3 2.02 Å,4.1
4,C1-C2-C4-C5 -162°; C2-C4-C5-O6 -61°; C4-C5-O6-H20 55°; C4-C5-C7-C8 109°; C7-C8-C9-O10 169°; hydrogen bond O6-H···O3 2.02 Å,4.1

CC(=O)C[C@@H](O)/C=C\C(=O)[C@@H]1CO1:

conformer,shape,ΔE (kJ/mol)
1,C1-C2-C4-C5 166°; C2-C4-C5-O6 64°; C4-C5-O6-H20 -62°; C4-C5-C7-C8 78°; C7-C8-C9-O10 -8°; hydrogen bond O6-H···O3 2.06 Å,0.0
2,C1-C2-C4-C5 167°; C2-C4-C5-O6 63°; C4-C5-O6-H20 -62°; C4-C5-C7-C8 79°; C7-C8-C9-O10 -9°; hydrogen bond O6-H···O3 2.05 Å,0.0
3,C1-C2-C4-C5 -170°; C2-C4-C5-O6 -61°; C4-C5-O6-H20 57°; C4-C5-C7-C8 80°; C7-C8-C9-O10 -9°; hydrogen bond O6-H···O3 2.06 Å,3.4
4,C1-C2-C4-C5 179°; C2-C4-C5-O6 175°; C4-C5-O6-H20 -168°; C4-C5-C7-C8 168°; C7-C8-C9-O10 24°; hydrogen bond O6-H···O10 1.98 Å,5.7

CS[C@@H]1CCC[C@@](N(C)C)([N+](=O)[O-])[C@@H]1O:

conformer,shape,ΔE (kJ/mol)
1,C1-S2-C3-C4 50°; C6-C7-N8-C9 37°; C6-C7-N11-O12 138°; C7-C14-O15-H33 41°; S2 on C3 equatorial; N8 on C7 equatorial; N11 on C7 axial; O15 on C14 axial; hydrogen bond O15-H···N8 2.15 Å,0.0
2,C1-S2-C3-C4 -82°; C6-C7-N8-C9 37°; C6-C7-N11-O12 -48°; C7-C14-O15-H33 44°; S2 on C3 equatorial; N8 on C7 equatorial; N11 on C7 axial; O15 on C14 axial; hydrogen bond O15-H···N8 2.19 Å,1.7
3,C1-S2-C3-C4 -50°; C6-C7-N8-C9 63°; C6-C7-N11-O12 158°; C7-C14-O15-H33 -166°; S2 on C3 equatorial; N8 on C7 equatorial; N11 on C7 axial; O15 on C14 axial,9.6
4,C1-S2-C3-C4 28°; C6-C7-N8-C9 -169°; C6-C7-N11-O12 154°; C7-C14-O15-H33 174°; S2 on C3 equatorial; N8 on C7 equatorial; N11 on C7 axial; O15 on C14 axial,12.7
5,C1-S2-C3-C4 -49°; C6-C7-N8-C9 -32°; C6-C7-N11-O12 -38°; C7-C14-O15-H33 -167°; S2 on C3 equatorial; N8 on C7 equatorial; N11 on C7 axial; O15 on C14 axial,18.6

CS[C@@H]1CCC[C@@](N(C)C)([N+](=O)[O-])[C@H]1O:

conformer,shape,ΔE (kJ/mol)
1,C1-S2-C3-C4 -160°; C6-C7-N8-C9 47°; C6-C7-N11-O12 -19°; C7-C14-O15-H33 42°; S2 on C3 equatorial; N8 on C7 equatorial; N11 on C7 axial; O15 on C14 equatorial; hydrogen bond O15-H···O13 1.92 Å,0.0
2,C1-S2-C3-C4 -172°; C6-C7-N8-C9 52°; C6-C7-N11-O12 152°; C7-C14-O15-H33 -74°; hydrogen bond O15-H···O12 2.09 Å,5.2
3,C1-S2-C3-C4 78°; C6-C7-N8-C9 -83°; C6-C7-N11-O12 -23°; C7-C14-O15-H33 52°; S2 on C3 equatorial; N8 on C7 equatorial; N11 on C7 axial; O15 on C14 equatorial; hydrogen bond O15-H···O13 1.97 Å,5.7
4,C1-S2-C3-C4 -158°; C6-C7-N8-C9 -74°; C6-C7-N11-O12 135°; C7-C14-O15-H33 63°; S2 on C3 equatorial; N8 on C7 equatorial; N11 on C7 axial; O15 on C14 equatorial; hydrogen bond O15-H···O12 2.02 Å,7.0
5,C1-S2-C3-C4 54°; C6-C7-N8-C9 44°; C6-C7-N11-O12 -38°; C7-C14-O15-H33 -75°; hydrogen bond O15-H···O13 2.08 Å,8.3

CS[C@@H]1CCC[C@](N(C)C)([N+](=O)[O-])[C@H]1O:

conformer,shape,ΔE (kJ/mol)
1,C1-S2-C3-C4 -69°; C6-C7-N8-C9 -175°; C6-C7-N11-O12 -156°; C7-C14-O15-H33 -33°; S2 on C3 axial; N8 on C7 equatorial; N11 on C7 axial; O15 on C14 axial; hydrogen bond O15-H···N8 2.09 Å,0.0
2,C1-S2-C3-C4 -174°; C6-C7-N8-C9 -172°; C6-C7-N11-O12 41°; C7-C14-O15-H33 -24°; hydrogen bond O15-H···N8 1.99 Å,12.3
3,C1-S2-C3-C4 54°; C6-C7-N8-C9 -41°; C6-C7-N11-O12 41°; C7-C14-O15-H33 -31°; hydrogen bond O15-H···N8 2.05 Å,14.0
4,C1-S2-C3-C4 -76°; C6-C7-N8-C9 -172°; C6-C7-N11-O12 40°; C7-C14-O15-H33 -27°; hydrogen bond O15-H···N8 2.02 Å,17.4
5,C1-S2-C3-C4 -68°; C6-C7-N8-C9 168°; C6-C7-N11-O12 25°; C7-C14-O15-H33 -178°; S2 on C3 axial; N8 on C7 equatorial; N11 on C7 axial; O15 on C14 axial,18.5